Enthalpies of isomers (computed, isolated molecules, 298.15 K, from a machine-learned potential, ±0.2 kcal/mol)

**C8H12O**

isomer: ΔH relative to the lowest isomer listed (kcal/mol)
CC(=O)/C=C/C1CCC1: 0.0
CC(=O)/C=C\C1CCC1: 2.3

**C9H14O2**

CC(=O)[C@@H]1C[C@H](C2CC2)CO1: 0.0
CC(=O)[C@@H]1C[C@@H](C2CC2)CO1: 0.1

**C15H25F3OSi**

C=C[C@@]12CC[C@H](C(F)F)[C@@H](F)[C@H]1O[C@@H](C[Si](C)(C)C)C2: 7.0
C=C[C@@]12CC[C@H](C(F)F)[C@@H](F)[C@@H]1O[C@H](C[Si](C)(C)C)C2: 0.0
C=C[C@@]12CC[C@@H](C(F)F)[C@H](F)[C@H]1O[C@H](C[Si](C)(C)C)C2: 2.7
C=C[C@@]12CC[C@H](C(F)F)[C@@H](F)[C@@H]1O[C@@H](C[Si](C)(C)C)C2: 0.5

**C6H11NO2**

NC(=O)[C@@H]1CC[C@@H](O)C1: 2.6
NC(=O)[C@@H]1CC[C@H](O)C1: 0.0